Conformers of COc1ccc([C@@H]2N[C@H]2C2CC2)cc1, computed (isolated molecules, atoms numbered as in the SMILES, hydrogens last, machine-learned potential, ±0.1 kcal/mol):

conformer  shape                                                     energy above the lowest (kcal/mol)
1          C1-O2-C3-C4 180°; C5-C6-C7-N8 -169°; N8-C9-C10-C11 58°    0.00
2          C1-O2-C3-C4 0°; C5-C6-C7-N8 -166°; N8-C9-C10-C11 129°     0.05
3          C1-O2-C3-C4 1°; C5-C6-C7-N8 -164°; N8-C9-C10-C11 -170°    0.17
4          C1-O2-C3-C4 -180°; C5-C6-C7-N8 -167°; N8-C9-C10-C11 -50°  0.30
5          C1-O2-C3-C4 1°; C5-C6-C7-N8 -164°; N8-C9-C10-C11 -50°     0.34